Reaction enthalpies from bond strengths (computed, gas phase, 298.15 K, bond dissociation enthalpies in kcal/mol, from a machine-learned potential, ±0.6 kcal/mol)

C(#CC1CCNC1)c1ccccn1 + hydrogen ([H][H]) -> pyridine (c1ccncc1) + C#CC1CCNC1; broken C-C in C(#CC1CCNC1)c1ccccn1 133.4, H-H in hydrogen ([H][H]) 104.1; formed C-H in pyridine (c1ccncc1) 107.3, C-H in C#CC1CCNC1 132.9; ΔH 237.5 - 240.2 = -2.7 kcal/mol